Bond lengths and angles (calculated, gas phase, atoms numbered as in the SMILES, hydrogens last):

NC(=O)[C@@H](O)/C=C\C(=O)C(F)F:

| bond | length (Å) |
| --- | --- |
| N1-C2 | 1.341 |
| C2=O3 | 1.219 |
| C2-C4 | 1.539 |
| C4-O5 | 1.400 |
| C4-C6 | 1.503 |
| C6=C7 | 1.342 |
| C7-C8 | 1.463 |
| C8=O9 | 1.219 |
| C8-C10 | 1.528 |
| C10-F11 | 1.351 |
| C10-F12 | 1.355 |

| angle | value (degrees) |
| --- | --- |
| N1-C2-O3 | 125.0 |
| N1-C2-C4 | 115.9 |
| O3-C2-C4 | 119.0 |
| C2-C4-O5 | 108.3 |
| C2-C4-C6 | 110.5 |
| O5-C4-C6 | 109.0 |
| C4-C6-C7 | 128.4 |
| C6-C7-C8 | 124.2 |
| C7-C8-O9 | 125.8 |
| C7-C8-C10 | 116.2 |
| O9-C8-C10 | 118.0 |
| C8-C10-F11 | 109.8 |
| C8-C10-F12 | 108.5 |
| F11-C10-F12 | 107.6 |

NC(=O)[C@@H](O)/C=C/C(=O)C1CCC1:

| bond | length (Å) |
| --- | --- |
| N1-C2 | 1.347 |
| C2=O3 | 1.217 |
| C2-C4 | 1.537 |
| C4-O5 | 1.399 |
| C4-C6 | 1.497 |
| C6=C7 | 1.337 |
| C7-C8 | 1.483 |
| C8=O9 | 1.217 |
| C8-C10 | 1.504 |
| C10-C11 | 1.539 |
| C11-C12 | 1.544 |
| C12-C13 | 1.543 |
| C13-C10 | 1.557 |

| angle | value (degrees) |
| --- | --- |
| N1-C2-O3 | 124.0 |
| N1-C2-C4 | 116.3 |
| O3-C2-C4 | 119.6 |
| C2-C4-O5 | 108.4 |
| C2-C4-C6 | 111.6 |
| O5-C4-C6 | 110.2 |
| C4-C6-C7 | 123.6 |
| C6-C7-C8 | 124.4 |
| C7-C8-O9 | 119.3 |
| C7-C8-C10 | 118.8 |
| O9-C8-C10 | 121.8 |
| C8-C10-C11 | 117.9 |
| C8-C10-C13 | 116.5 |
| C11-C10-C13 | 88.3 |

NC(=O)[C@@H](O)/C=C/C(=O)[C@@H]1CO1:

| bond | length (Å) |
| --- | --- |
| N1-C2 | 1.347 |
| C2=O3 | 1.217 |
| C2-C4 | 1.537 |
| C4-O5 | 1.399 |
| C4-C6 | 1.496 |
| C6=C7 | 1.336 |
| C7-C8 | 1.485 |
| C8=O9 | 1.214 |
| C8-C10 | 1.496 |
| C10-C11 | 1.468 |
| C11-O12 | 1.422 |
| O12-C10 | 1.429 |

| angle | value (degrees) |
| --- | --- |
| N1-C2-O3 | 124.1 |
| N1-C2-C4 | 116.3 |
| O3-C2-C4 | 119.6 |
| C2-C4-O5 | 108.4 |
| C2-C4-C6 | 111.2 |
| O5-C4-C6 | 110.5 |
| C4-C6-C7 | 123.6 |
| C6-C7-C8 | 120.5 |
| C7-C8-O9 | 123.2 |
| C7-C8-C10 | 117.3 |
| O9-C8-C10 | 119.5 |
| C8-C10-C11 | 119.7 |
| C8-C10-O12 | 116.8 |
| C11-C10-O12 | 58.8 |

NC(=O)[C@@H](O)/C=C/C(=O)[C@H]1CO1:

| bond | length (Å) |
| --- | --- |
| N1-C2 | 1.349 |
| C2=O3 | 1.216 |
| C2-C4 | 1.537 |
| C4-O5 | 1.394 |
| C4-C6 | 1.500 |
| C6=C7 | 1.333 |
| C7-C8 | 1.482 |
| C8=O9 | 1.216 |
| C8-C10 | 1.496 |
| C10-C11 | 1.469 |
| C11-O12 | 1.421 |
| O12-C10 | 1.427 |

| angle | value (degrees) |
| --- | --- |
| N1-C2-O3 | 123.7 |
| N1-C2-C4 | 116.8 |
| O3-C2-C4 | 119.5 |
| C2-C4-O5 | 108.5 |
| C2-C4-C6 | 110.5 |
| O5-C4-C6 | 112.4 |
| C4-C6-C7 | 123.8 |
| C6-C7-C8 | 119.6 |
| C7-C8-O9 | 123.4 |
| C7-C8-C10 | 117.3 |
| O9-C8-C10 | 119.3 |
| C8-C10-C11 | 119.5 |
| C8-C10-O12 | 117.2 |
| C11-C10-O12 | 58.7 |

NC(=O)[C@@H](O)/C=C\C(=O)[C@@H]1CO1:

| bond | length (Å) |
| --- | --- |
| N1-C2 | 1.341 |
| C2=O3 | 1.220 |
| C2-C4 | 1.538 |
| C4-O5 | 1.401 |
| C4-C6 | 1.503 |
| C6=C7 | 1.342 |
| C7-C8 | 1.468 |
| C8=O9 | 1.224 |
| C8-C10 | 1.495 |
| C10-C11 | 1.470 |
| C11-O12 | 1.420 |
| O12-C10 | 1.424 |

| angle | value (degrees) |
| --- | --- |
| N1-C2-O3 | 125.0 |
| N1-C2-C4 | 115.8 |
| O3-C2-C4 | 119.1 |
| C2-C4-O5 | 108.2 |
| C2-C4-C6 | 110.7 |
| O5-C4-C6 | 109.0 |
| C4-C6-C7 | 128.7 |
| C6-C7-C8 | 124.4 |
| C7-C8-O9 | 124.2 |
| C7-C8-C10 | 117.6 |
| O9-C8-C10 | 118.2 |
| C8-C10-C11 | 119.6 |
| C8-C10-O12 | 117.6 |
| C11-C10-O12 | 58.8 |

NC(=O)[C@@H](O)/C=C/C(=O)CO:

| bond | length (Å) |
| --- | --- |
| N1-C2 | 1.347 |
| C2=O3 | 1.217 |
| C2-C4 | 1.537 |
| C4-O5 | 1.398 |
| C4-C6 | 1.497 |
| C6=C7 | 1.337 |
| C7-C8 | 1.474 |
| C8=O9 | 1.217 |
| C8-C10 | 1.516 |
| C10-O11 | 1.397 |

| angle | value (degrees) |
| --- | --- |
| N1-C2-O3 | 124.1 |
| N1-C2-C4 | 116.4 |
| O3-C2-C4 | 119.5 |
| C2-C4-O5 | 108.5 |
| C2-C4-C6 | 111.4 |
| O5-C4-C6 | 110.0 |
| C4-C6-C7 | 123.6 |
| C6-C7-C8 | 123.9 |
| C7-C8-O9 | 120.8 |
| C7-C8-C10 | 120.1 |
| O9-C8-C10 | 119.1 |
| C8-C10-O11 | 110.8 |